## Conformers of CC(=O)NC1=C[C@@H]1[S@@](C)=O (computed, isolated molecules, atoms numbered as in the SMILES, hydrogens last, machine-learned potential, ±0.004 eV)

| conformer | shape | ΔE (eV) |
| --- | --- | --- |
| 1 | C1-C2-N4-C5 3°; C2-N4-C5-C6 -173°; C6-C7-S8-C9 92° | 0.000 |
| 2 | C1-C2-N4-C5 -1°; C2-N4-C5-C6 7°; C6-C7-S8-C9 -147° | 0.011 |
| 3 | C1-C2-N4-C5 -175°; C2-N4-C5-C6 -175°; C6-C7-S8-C9 -158° | 0.012 |
| 4 | C1-C2-N4-C5 174°; C2-N4-C5-C6 0°; C6-C7-S8-C9 122° | 0.019 |
| 5 | C1-C2-N4-C5 -2°; C2-N4-C5-C6 1°; C6-C7-S8-C9 98° | 0.021 |